Electron affinities of radicals, calculated (isolated molecules, 298.15 K, ±0.5 kcal/mol)

radical: anion; electron affinity (kcal/mol)
- CC(C)C1CCCC(C[O])O1: CC(C)C1CCCC(C[O-])O1; 45.1